Conformers, calculated (isolated molecules, atoms numbered as in the SMILES, hydrogens last, ±0.004 eV)

**CN(C)c1cccc(COc2cnncn2)c1C(N)=O**

conformer: shape, energy above the lowest (eV)
1: C1-N2-C4-C5 -111°; C7-C8-C9-O10 -18°; C8-C9-O10-C11 -77°; C9-O10-C11-C12 179°; C8-C17-C18-N19 -137°, 0.000
2: C1-N2-C4-C5 -112°; C7-C8-C9-O10 -16°; C8-C9-O10-C11 -79°; C9-O10-C11-C12 179°; C8-C17-C18-N19 -137°, 0.000
3: C1-N2-C4-C5 -113°; C7-C8-C9-O10 -120°; C8-C9-O10-C11 -159°; C9-O10-C11-C12 172°; C8-C17-C18-N19 -130°, 0.014
4: C1-N2-C4-C5 -15°; C7-C8-C9-O10 118°; C8-C9-O10-C11 -76°; C9-O10-C11-C12 174°; C8-C17-C18-N19 127°, 0.022
5: C1-N2-C4-C5 -17°; C7-C8-C9-O10 15°; C8-C9-O10-C11 178°; C9-O10-C11-C12 180°; C8-C17-C18-N19 136°, 0.037

**CC(C)C(=O)c1cc(C(F)F)oc1/C(Cl)=N/c1ncn[nH]1**

1: C1-C2-C4-O5 28°; C2-C4-C6-C7 -118°; C7-C8-C9-F10 107°; O12-C13-C14-Cl15 16°; C14-N16-C17-N18 17°, 0.000
2: C1-C2-C4-O5 116°; C2-C4-C6-C7 -48°; C7-C8-C9-F10 13°; O12-C13-C14-Cl15 -21°; C14-N16-C17-N18 25°, 0.057
3: C1-C2-C4-O5 -81°; C2-C4-C6-C7 -28°; C7-C8-C9-F10 109°; O12-C13-C14-Cl15 -29°; C14-N16-C17-N18 24°, 0.090
4: C1-C2-C4-O5 -30°; C2-C4-C6-C7 15°; C7-C8-C9-F10 109°; O12-C13-C14-Cl15 -126°; C14-N16-C17-N18 4°, 0.139

**CC(C)C(=O)c1cc(C(F)F)oc1/C(Cl)=N\c1ncn[nH]1**

1: C1-C2-C4-O5 -19°; C2-C4-C6-C7 -12°; C7-C8-C9-F10 -110°; O12-C13-C14-Cl15 -50°; C14-N16-C17-N18 -39°, 0.000
2: C1-C2-C4-O5 27°; C2-C4-C6-C7 -11°; C7-C8-C9-F10 -111°; O12-C13-C14-Cl15 -48°; C14-N16-C17-N18 -39°, 0.020
3: C1-C2-C4-O5 -27°; C2-C4-C6-C7 149°; C7-C8-C9-F10 -114°; O12-C13-C14-Cl15 -50°; C14-N16-C17-N18 21°, 0.079
4: C1-C2-C4-O5 -104°; C2-C4-C6-C7 10°; C7-C8-C9-F10 109°; O12-C13-C14-Cl15 -101°; C14-N16-C17-N18 -1°, 0.085

**CS/C=C/[C@H](C#N)C=O**

1: C1-S2-C3-C4 159°; C3-C4-C5-C6 11°; C4-C5-C8-O9 -99°, 0.000
2: C1-S2-C3-C4 -156°; C3-C4-C5-C6 -7°; C4-C5-C8-O9 -18°, 0.043
3: C1-S2-C3-C4 -180°; C3-C4-C5-C6 -136°; C4-C5-C8-O9 -108°, 0.078
4: C1-S2-C3-C4 154°; C3-C4-C5-C6 -112°; C4-C5-C8-O9 -11°, 0.095
5: C1-S2-C3-C4 -151°; C3-C4-C5-C6 -121°; C4-C5-C8-O9 -10°, 0.095

**CS/C=C\[C@H](C#N)C=O**

1: C1-S2-C3-C4 155°; C3-C4-C5-C6 -153°; C4-C5-C8-O9 -101°, 0.000
2: C1-S2-C3-C4 -153°; C3-C4-C5-C6 -92°; C4-C5-C8-O9 -11°, 0.007
3: C1-S2-C3-C4 144°; C3-C4-C5-C6 -149°; C4-C5-C8-O9 -23°, 0.010
4: C1-S2-C3-C4 -150°; C3-C4-C5-C6 52°; C4-C5-C8-O9 -104°, 0.084

**O=C(C[SiH3])C(=O)CBr**

1: O1-C2-C3-Si4 -97°; O1-C2-C5-O6 -157°; C2-C5-C7-Br8 75°, 0.000
2: O1-C2-C3-Si4 86°; O1-C2-C5-O6 -162°; C2-C5-C7-Br8 77°, 0.022
3: O1-C2-C3-Si4 92°; O1-C2-C5-O6 180°; C2-C5-C7-Br8 -179°, 0.053
4: O1-C2-C3-Si4 2°; O1-C2-C5-O6 154°; C2-C5-C7-Br8 -74°, 0.084